## Conformers (computed, isolated molecules, atoms numbered as in the SMILES, hydrogens last, ±0.1 kcal/mol)

### O=N[C@@H]([SiH3])Cc1ccc(C(F)(F)F)cc1

| conformer | shape | relative energy (kcal/mol) |
| --- | --- | --- |
| 1 | O1-N2-C3-Si4 -111°; N2-C3-C5-C6 170°; C3-C5-C6-C7 107°; C8-C9-C10-F11 -150° | 0.00 |
| 2 | O1-N2-C3-Si4 -107°; N2-C3-C5-C6 70°; C3-C5-C6-C7 78°; C8-C9-C10-F11 -152° | 0.07 |
| 3 | O1-N2-C3-Si4 97°; N2-C3-C5-C6 69°; C3-C5-C6-C7 90°; C8-C9-C10-F11 84° | 0.47 |
| 4 | O1-N2-C3-Si4 97°; N2-C3-C5-C6 -176°; C3-C5-C6-C7 103°; C8-C9-C10-F11 94° | 0.89 |
| 5 | O1-N2-C3-Si4 87°; N2-C3-C5-C6 -74°; C3-C5-C6-C7 77°; C8-C9-C10-F11 89° | 1.09 |

### O=NCCCCO

| conformer | shape | relative energy (kcal/mol) |
| --- | --- | --- |
| 1 | O1-N2-C3-C4 120°; N2-C3-C4-C5 -68°; C3-C4-C5-C6 -179°; C4-C5-C6-O7 61°; C5-C6-O7-H16 180° | 0.00 |
| 2 | O1-N2-C3-C4 -119°; N2-C3-C4-C5 62°; C3-C4-C5-C6 56°; C4-C5-C6-O7 54°; C5-C6-O7-H16 179° | 0.06 |
| 3 | O1-N2-C3-C4 -124°; N2-C3-C4-C5 -66°; C3-C4-C5-C6 -179°; C4-C5-C6-O7 61°; C5-C6-O7-H16 -180° | 0.50 |
| 4 | O1-N2-C3-C4 120°; N2-C3-C4-C5 57°; C3-C4-C5-C6 54°; C4-C5-C6-O7 53°; C5-C6-O7-H16 177° | 0.67 |
| 5 | O1-N2-C3-C4 118°; N2-C3-C4-C5 -179°; C3-C4-C5-C6 -59°; C4-C5-C6-O7 -55°; C5-C6-O7-H16 -178° | 0.81 |

### O=NCCCO

| conformer | shape | relative energy (kcal/mol) |
| --- | --- | --- |
| 1 | O1-N2-C3-C4 0°; N2-C3-C4-C5 -178°; C3-C4-C5-O6 -60°; C4-C5-O6-H13 -178° | 0.00 |
| 2 | O1-N2-C3-C4 -125°; N2-C3-C4-C5 71°; C3-C4-C5-O6 65°; C4-C5-O6-H13 -172° | 0.06 |
| 3 | O1-N2-C3-C4 120°; N2-C3-C4-C5 177°; C3-C4-C5-O6 -61°; C4-C5-O6-H13 179° | 0.13 |
| 4 | O1-N2-C3-C4 0°; N2-C3-C4-C5 178°; C3-C4-C5-O6 -60°; C4-C5-O6-H13 -70° | 0.30 |
| 5 | O1-N2-C3-C4 113°; N2-C3-C4-C5 175°; C3-C4-C5-O6 59°; C4-C5-O6-H13 67° | 0.71 |

### O=NCCOc1ccccc1

| conformer | shape | relative energy (kcal/mol) |
| --- | --- | --- |
| 1 | O1-N2-C3-C4 133°; N2-C3-C4-O5 -70°; C3-C4-O5-C6 -180°; C4-O5-C6-C7 -3° | 0.00 |
| 2 | O1-N2-C3-C4 0°; N2-C3-C4-O5 -180°; C3-C4-O5-C6 180°; C4-O5-C6-C7 0° | 0.62 |
| 3 | O1-N2-C3-C4 -127°; N2-C3-C4-O5 -171°; C3-C4-O5-C6 -177°; C4-O5-C6-C7 -3° | 1.10 |
| 4 | O1-N2-C3-C4 -127°; N2-C3-C4-O5 69°; C3-C4-O5-C6 79°; C4-O5-C6-C7 2° | 1.22 |
| 5 | O1-N2-C3-C4 154°; N2-C3-C4-O5 76°; C3-C4-O5-C6 -177°; C4-O5-C6-C7 178° | 1.24 |

### O=NCCc1ccc([N+](=O)[O-])cc1

| conformer | shape | relative energy (kcal/mol) |
| --- | --- | --- |
| 1 | O1-N2-C3-C4 0°; N2-C3-C4-C5 -180°; C3-C4-C5-C6 88°; C7-C8-N9-O10 -1° | 0.00 |
| 2 | O1-N2-C3-C4 125°; N2-C3-C4-C5 -69°; C3-C4-C5-C6 92°; C7-C8-N9-O10 -179° | 0.35 |
| 3 | O1-N2-C3-C4 114°; N2-C3-C4-C5 176°; C3-C4-C5-C6 89°; C7-C8-N9-O10 -180° | 0.51 |
| 4 | O1-N2-C3-C4 134°; N2-C3-C4-C5 67°; C3-C4-C5-C6 86°; C7-C8-N9-O10 180° | 1.17 |

### O=NCCc1ccco1

| conformer | shape | relative energy (kcal/mol) |
| --- | --- | --- |
| 1 | O1-N2-C3-C4 1°; N2-C3-C4-C5 180°; C3-C4-C5-C6 112° | 0.00 |
| 2 | O1-N2-C3-C4 122°; N2-C3-C4-C5 -70°; C3-C4-C5-C6 109° | 0.48 |
| 3 | O1-N2-C3-C4 -120°; N2-C3-C4-C5 -176°; C3-C4-C5-C6 110° | 0.67 |
| 4 | O1-N2-C3-C4 130°; N2-C3-C4-C5 -75°; C3-C4-C5-C6 -114° | 1.13 |
| 5 | O1-N2-C3-C4 -130°; N2-C3-C4-C5 -67°; C3-C4-C5-C6 119° | 1.22 |